## Reaction enthalpies from bond strengths (computed, isolated molecules, 298.15 K, bond dissociation enthalpies in kJ/mol, ±2 kJ/mol)

NCNC(=O)OCC=O + hydrogen bromide (Br) → O=CBr + COC(=O)NCN; broken C-C in NCNC(=O)OCC=O 340.2, Br-H in hydrogen bromide (Br) 364.7; formed C-Br in O=CBr 283.1, C-H in COC(=O)NCN 414.8; ΔH 704.9 - 697.9 = 7.0 kJ/mol

NCNC(=O)c1cccc(CN)c1 + ammonia (N) → hydrazine (NN) + Cc1cccc(C(=O)NCN)c1; broken N-C in NCNC(=O)c1cccc(CN)c1 307.3, N-H in ammonia (N) 448.6; formed N-N in hydrazine (NN) 273.5, C-H in Cc1cccc(C(=O)NCN)c1 376.3; ΔH 755.9 - 649.8 = 106.1 kJ/mol